Acidities, computed (gas phase, 298.15 K, machine-learned potential, ±0.02 eV)

O=C(CBr)OC[N+](=O)[O-]:

ion formed,atom,deprotonation enthalpy (eV)
O=C(CBr)O[CH-][N+](=O)[O-],C,14.912
O=C([CH-]Br)OC[N+](=O)[O-],C,14.964

C=CCC=[O+][O-]:

ion formed,atom,deprotonation enthalpy (eV)
C=C[CH-]C=[O+][O-],C,14.252

O=C1CCCC1C1CO1:

ion formed,atom,deprotonation enthalpy (eV)
O=C1CCC[C-]1C1CO1,C,15.468
O=C1[CH-]CCC1C1CO1,C,15.660